Conformers, computed (gas phase, atoms numbered as in the SMILES, hydrogens last, ±0.4 kJ/mol):

**CC(=O)c1cc(/C=N/O)c2ccccc2c1**

{"conformer": "1", "shape": "C1-C2-C4-C5 -179°; C5-C6-C7-N8 180°; C7-N8-O9-H22 -180°", "delta_e_kj_per_mol": 0.0}
{"conformer": "2", "shape": "C1-C2-C4-C5 0°; C5-C6-C7-N8 180°; C7-N8-O9-H22 -180°", "delta_e_kj_per_mol": 3.1}

**CC(=O)c1cc(C=O)c(NC(=O)[C@@H]2CCCCN2)cn1**

{"conformer": "1", "shape": "C1-C2-C4-C5 178°; C5-C6-C7-O8 -180°; C6-C9-N10-C11 177°; C9-N10-C11-O12 2°; N10-C11-C13-C14 93°; C11 on C13 equatorial; hydrogen bond N10-H···O8 1.94 Å", "delta_e_kj_per_mol": 0.0}
{"conformer": "2", "shape": "C1-C2-C4-C5 179°; C5-C6-C7-O8 180°; C6-C9-N10-C11 180°; C9-N10-C11-O12 2°; N10-C11-C13-C14 -24°; C11 on C13 equatorial; hydrogen bond N10-H···O8 1.88 Å", "delta_e_kj_per_mol": 7.0}
{"conformer": "3", "shape": "C1-C2-C4-C5 179°; C5-C6-C7-O8 -180°; C6-C9-N10-C11 175°; C9-N10-C11-O12 5°; N10-C11-C13-C14 -174°; C11 on C13 equatorial; hydrogen bond N10-H···O8 1.87 Å", "delta_e_kj_per_mol": 14.8}

**CC(=O)c1cc(C=O)nnc1C(=O)OC[C@@H](O)OC(F)(F)F**

{"conformer": "1", "shape": "C1-C2-C4-C5 -75°; C5-C6-C7-O8 2°; N10-C11-C12-O13 150°; C11-C12-O14-C15 164°; C12-O14-C15-C16 -103°", "delta_e_kj_per_mol": 0.0}
{"conformer": "2", "shape": "C1-C2-C4-C5 -115°; C5-C6-C7-O8 2°; N10-C11-C12-O13 -157°; C11-C12-O14-C15 -178°; C12-O14-C15-C16 -88°; hydrogen bond O17-H···O13 2.17 Å", "delta_e_kj_per_mol": 0.6}
{"conformer": "3", "shape": "C1-C2-C4-C5 50°; C5-C6-C7-O8 0°; N10-C11-C12-O13 -130°; C11-C12-O14-C15 -176°; C12-O14-C15-C16 168°", "delta_e_kj_per_mol": 2.5}
{"conformer": "4", "shape": "C1-C2-C4-C5 -112°; C5-C6-C7-O8 1°; N10-C11-C12-O13 -164°; C11-C12-O14-C15 170°; C12-O14-C15-C16 -105°", "delta_e_kj_per_mol": 2.6}
{"conformer": "5", "shape": "C1-C2-C4-C5 -124°; C5-C6-C7-O8 1°; N10-C11-C12-O13 -156°; C11-C12-O14-C15 -172°; C12-O14-C15-C16 108°", "delta_e_kj_per_mol": 7.1}

**CC(=O)c1cc(CC[C@@H](C2CCCC2)[C@@H](C)[N+](=O)[O-])nnn1**

{"conformer": "1", "shape": "C1-C2-C4-C5 177°; C5-C6-C7-C8 -103°; C6-C7-C8-C9 68°; C7-C8-C9-C10 98°; C8-C9-C10-C11 -60°", "delta_e_kj_per_mol": 0.0}
{"conformer": "2", "shape": "C1-C2-C4-C5 180°; C5-C6-C7-C8 98°; C6-C7-C8-C9 179°; C7-C8-C9-C10 -62°; C8-C9-C10-C11 -170°", "delta_e_kj_per_mol": 4.7}
{"conformer": "3", "shape": "C1-C2-C4-C5 -179°; C5-C6-C7-C8 164°; C6-C7-C8-C9 -170°; C7-C8-C9-C10 177°; C8-C9-C10-C11 -58°", "delta_e_kj_per_mol": 5.2}
{"conformer": "4", "shape": "C1-C2-C4-C5 -173°; C5-C6-C7-C8 68°; C6-C7-C8-C9 78°; C7-C8-C9-C10 156°; C8-C9-C10-C11 -76°", "delta_e_kj_per_mol": 6.6}
{"conformer": "5", "shape": "C1-C2-C4-C5 179°; C5-C6-C7-C8 -96°; C6-C7-C8-C9 -170°; C7-C8-C9-C10 179°; C8-C9-C10-C11 -176°", "delta_e_kj_per_mol": 8.1}

**CC(=O)c1cc(CC[C@@H](C2CCCC2)[C@H](C)[N+](=O)[O-])nnn1**

{"conformer": "1", "shape": "C1-C2-C4-C5 179°; C5-C6-C7-C8 -95°; C6-C7-C8-C9 -172°; C7-C8-C9-C10 98°; C8-C9-C10-C11 -177°", "delta_e_kj_per_mol": 0.0}
{"conformer": "2", "shape": "C1-C2-C4-C5 -179°; C5-C6-C7-C8 103°; C6-C7-C8-C9 178°; C7-C8-C9-C10 99°; C8-C9-C10-C11 -58°", "delta_e_kj_per_mol": 0.5}
{"conformer": "3", "shape": "C1-C2-C4-C5 -179°; C5-C6-C7-C8 -99°; C6-C7-C8-C9 -176°; C7-C8-C9-C10 158°; C8-C9-C10-C11 -78°", "delta_e_kj_per_mol": 3.0}
{"conformer": "4", "shape": "C1-C2-C4-C5 -179°; C5-C6-C7-C8 90°; C6-C7-C8-C9 -178°; C7-C8-C9-C10 -63°; C8-C9-C10-C11 96°", "delta_e_kj_per_mol": 4.0}
{"conformer": "5", "shape": "C1-C2-C4-C5 179°; C5-C6-C7-C8 64°; C6-C7-C8-C9 59°; C7-C8-C9-C10 94°; C8-C9-C10-C11 -61°", "delta_e_kj_per_mol": 4.5}

**CC(=O)c1cc(CO)c(C)c(Cc2nnno2)c1**

{"conformer": "1", "shape": "C1-C2-C4-C5 180°; C5-C6-C7-O8 113°; C6-C7-O8-H25 -56°; C9-C11-C12-C13 97°; C11-C12-C13-N14 100°", "delta_e_kj_per_mol": 0.0}
{"conformer": "2", "shape": "C1-C2-C4-C5 180°; C5-C6-C7-O8 117°; C6-C7-O8-H25 -61°; C9-C11-C12-C13 72°; C11-C12-C13-N14 -120°", "delta_e_kj_per_mol": 0.6}
{"conformer": "3", "shape": "C1-C2-C4-C5 -1°; C5-C6-C7-O8 2°; C6-C7-O8-H25 178°; C9-C11-C12-C13 70°; C11-C12-C13-N14 -3°", "delta_e_kj_per_mol": 2.2}
{"conformer": "4", "shape": "C1-C2-C4-C5 -3°; C5-C6-C7-O8 -112°; C6-C7-O8-H25 -178°; C9-C11-C12-C13 84°; C11-C12-C13-N14 -110°", "delta_e_kj_per_mol": 3.0}